Geometry (computed, isolated molecules, Å, at the energy minimum):

43
C15H19F5N2O2
C -0.7724 -2.4147 -1.1127
C 2.0014 0.5947 -0.7196
C -0.9529 1.4562 -1.1167
O -3.1002 -1.5020 -2.2547
C -0.5716 0.0373 -0.7182
F 3.2058 -1.9467 3.1320
F -0.2676 1.8897 -2.2192
H -2.0271 3.1347 4.1994
F -2.2699 1.4653 -1.4809
C 0.3561 -2.5213 -0.1431
H 2.2668 0.0252 -1.6043
C 1.0238 -1.4442 0.3764
C -2.0409 2.4223 3.3764
H 0.6939 -4.6924 0.3448
H 1.8080 1.6181 -1.0302
H -1.2426 3.4275 -0.4065
H -3.0754 2.1883 3.1351
H 0.2919 2.7003 0.1158
C 0.7955 -0.0098 0.0151
F 4.0765 -1.2054 1.3197
H -0.7136 -3.2055 -1.8630
H -1.3149 -0.2016 0.0486
H 0.6483 0.5547 0.9371
F 2.5527 -0.0648 2.3135
C -0.7611 -1.0516 -1.8201
H -2.1045 -0.1577 -3.3622
H -0.0412 -1.7137 -3.7371
C 0.2951 -1.0566 -2.9327
C 0.9374 -3.6517 0.4795
C -1.3431 3.0048 2.1739
H 1.2399 -1.4532 -2.5687
C -2.1070 -0.8747 -2.5245
H -1.8349 3.9250 1.8415
O -1.3881 2.0445 1.1302
H 0.4632 -0.0671 -3.3498
H 2.8662 0.6072 -0.0606
H -1.7289 -2.5412 -0.6039
C -0.7744 2.5084 -0.0391
H -1.5446 1.5094 3.6994
H -0.2987 3.2461 2.4028
C 2.9420 -1.3045 2.0152
N 1.9219 -1.9614 1.2825
N 1.8894 -3.3180 1.3291

Structure: CCOCC(F)(F)[C@@H]1[C@H](C)c2c(cnn2C(F)(F)F)C[C@@]1(C)C=O

19
C5H9NO4
C -2.1364 0.1598 0.2440
C -1.6085 0.8078 1.4927
C 0.7493 -0.9397 -0.9856
H -2.9608 -0.5300 0.3339
H -1.2552 1.8224 1.3987
H -2.0687 0.5529 2.4341
H 0.7654 -1.9424 -0.5755
H -2.1178 0.7597 -0.6526
H 1.0797 1.5107 -1.0284
C 0.4724 0.0960 0.1030
N 2.0891 -0.7246 -1.6073
C -0.8113 -0.2646 0.8052
O 2.3298 0.3999 -2.0415
H 0.0177 -0.8465 -1.7833
O 1.5739 -0.0064 0.9763
O 0.3462 1.3852 -0.4108
O 2.8513 -1.6675 -1.6645
H -0.7640 -1.2258 1.2973
H 1.4479 0.6532 1.6644

Structure: O=[N+]([O-])CC(O)(O)C1CC1

23
C7H11NO3S
C -0.2655 -1.6489 -2.7108
H -0.3616 1.9887 -1.2189
H -0.1288 0.9828 4.5137
C -0.4253 -2.8174 -1.7746
H 0.3527 -2.8074 -1.0124
C 0.1097 1.5924 0.8412
H -0.8772 -0.8365 -0.2171
H 0.6201 2.3397 3.6506
O 2.3872 0.8086 1.2203
H 1.2624 0.6922 3.4435
C -0.2848 -0.1101 -0.7683
C -0.6887 1.3178 -0.4230
S -0.8296 0.9978 2.2756
H -1.3926 -2.7838 -1.2744
H -1.7643 1.4186 -0.3005
N -0.3510 -0.3868 -2.1510
C 0.3647 1.2842 3.5930
C 1.3375 0.7207 0.6533
H 0.3934 2.6313 0.9867
H -0.0901 0.3486 -2.7900
H -0.3540 -3.7263 -2.3607
O -0.0926 -1.7734 -3.9032
O 1.0786 -0.2329 -0.2730

Structure: CS[C@@H]1C[C@@H](NC(C)=O)OC1=O

23
C7H11NO3S
H 0.4302 3.2732 -2.0638
C -1.0845 -1.5141 -0.0619
H -2.4049 0.1759 -0.5858
O -1.2880 0.5289 1.0880
H -0.6606 -1.9522 -0.9618
H -0.2326 -2.4066 1.7706
H -2.0015 -2.0446 0.1878
O -0.3302 -0.0126 3.0394
H 0.4791 0.5253 -0.9876
N -0.5106 0.6404 -1.1387
H 3.4885 -1.0849 1.8896
C 2.4340 -1.1745 2.1389
H 2.2824 -2.0604 2.7508
H 2.1016 -0.2918 2.6757
H -0.2442 2.7666 -3.6126
C -0.5735 -0.2835 1.8992
O -2.1250 1.9450 -2.0576
H 1.0242 1.7934 -2.8283
S 1.5665 -1.3476 0.5699
C -0.9496 1.6671 -1.9408
C -1.3957 -0.0262 -0.2447
C -0.1492 -1.5271 1.1375
C 0.1434 2.4104 -2.6639

Structure: CS[C@@H]1C[C@H](NC(C)=O)OC1=O

43
C12H21BCl2FN3O3
H 1.1087 -0.6564 0.9516
C -0.3845 0.2739 3.0235
O -4.2607 -0.1412 1.3855
H -2.1415 1.2345 2.8682
Cl -0.1130 2.9290 3.1278
C 1.4055 0.2226 0.3804
H -1.3467 2.3957 0.7344
H -0.3449 0.3429 4.1087
N -1.7497 0.3540 2.5481
C 1.5605 0.9638 -2.0742
O -3.5088 0.5024 -0.7569
C 0.5327 1.4197 0.9072
H -0.4277 -0.0840 -3.3974
N 0.0983 -2.4074 -1.0694
H -1.3255 -0.6565 0.8269
C -0.2138 -1.0699 -2.9953
C 0.5068 1.3885 2.4664
H -0.8012 -0.5026 -1.0485
H 0.6258 -1.4994 -3.5384
C 2.5444 -1.1878 -1.3721
C 2.8161 0.4821 0.7129
B -3.2564 0.2339 0.5533
H 0.0350 -0.6888 2.7273
H 0.6998 -3.1313 0.5800
C 0.0551 -1.0007 -1.4946
C -1.7671 0.3129 1.0794
H 3.4819 -0.6385 -1.3948
H 2.4185 -1.6978 -2.3248
Cl 1.2865 2.9606 0.3742
N 3.9429 0.6448 0.9124
F 1.7573 1.2183 2.9718
O 0.0169 -2.4885 0.3711
H -0.7790 -2.8220 -1.3675
H 0.7028 1.6341 -2.0986
C -0.9296 1.4307 0.4431
H -4.4359 0.3845 -0.9768
H 2.4259 1.5415 -1.7558
C 1.3628 -0.2328 -1.1402
H -0.9740 1.3976 -0.6423
H -3.8996 -0.3302 2.2589
H 2.6152 -1.9507 -0.5986
H 1.7501 0.6112 -3.0863
H -1.0898 -1.6927 -3.1807

Structure: C[C@@H](NO)C(C)(C)[C@@H](C#N)[C@@]1(Cl)C[C@H](B(O)O)NC[C@]1(F)Cl

23
C8H11F2NO
O 1.8750 1.1084 1.5940
H 2.5926 -1.6779 0.2971
H -2.8921 0.4739 0.2380
N 2.7103 -0.8499 0.8469
H -0.4512 0.8426 -3.0963
C -0.4596 0.1824 -2.2274
F -2.1500 0.0946 2.6019
C 1.7479 0.1050 0.9163
H -0.3333 -0.8323 -2.6179
H 1.6473 0.2463 -1.7490
C -0.7374 0.3852 0.7366
C -1.9094 0.3860 -0.2054
H -2.6749 0.2745 -2.1429
H 0.7282 1.6137 -1.1338
C 0.6961 0.5350 -1.3000
H 3.5707 -0.7017 1.3414
C 0.5215 -0.1511 0.0593
H -0.2261 -0.3864 2.7127
C -1.7832 0.2844 -1.5289
H 0.4054 -1.2265 -0.1046
C -1.0418 -0.4022 1.9910
H -0.5252 1.4018 1.0803
F -1.3104 -1.7055 1.6906

Structure: NC(=O)[C@@H]1CCC=C[C@H]1C(F)F